**Conformers, computed (isolated molecules, atoms numbered as in the SMILES, hydrogens last, ±0.4 kJ/mol)**

C[Si](C)(C)c1cc(C=O)[nH]n1

| conformer | shape | ΔE (kJ/mol) |
| --- | --- | --- |
| 1 | C1-Si2-C5-C6 -179°; C6-C7-C8-O9 180° | 0.0 |
| 2 | C1-Si2-C5-C6 -60°; C6-C7-C8-O9 0° | 12.1 |

C[Si](C)(C)c1cc(CCO)n[nH]1

| conformer | shape | ΔE (kJ/mol) |
| --- | --- | --- |
| 1 | C1-Si2-C5-C6 -68°; C6-C7-C8-C9 134°; C7-C8-C9-O10 67°; C8-C9-O10-H27 -51°; hydrogen bond O10-H···N11 2.04 Å | 0.0 |
| 2 | C1-Si2-C5-C6 -6°; C6-C7-C8-C9 -86°; C7-C8-C9-O10 61°; C8-C9-O10-H27 -59° | 6.8 |
| 3 | C1-Si2-C5-C6 145°; C6-C7-C8-C9 -94°; C7-C8-C9-O10 178°; C8-C9-O10-H27 66° | 11.9 |
| 4 | C1-Si2-C5-C6 -179°; C6-C7-C8-C9 -109°; C7-C8-C9-O10 178°; C8-C9-O10-H27 176° | 12.4 |
| 5 | C1-Si2-C5-C6 -130°; C6-C7-C8-C9 -111°; C7-C8-C9-O10 178°; C8-C9-O10-H27 176° | 13.1 |